Electron affinities of radicals, computed (isolated molecules, 298.15 K, ±2 kJ/mol)

{"radical": "CN(C)CN(C)C=CC[O]", "anion": "CN(C)CN(C)C=CC[O-]", "electron_affinity_kj_per_mol": 176}